## Conformers (computed, gas phase, atoms numbered as in the SMILES, hydrogens last, ±0.4 kJ/mol)

### C[S@](=O)/C=[O+]/[O-]

conformer: shape, relative energy (kJ/mol)
1: C1-S2-C4-O5 -116°, 0.0
2: C1-S2-C4-O5 -26°, 0.6

10
C[S@](=O)/C=[O+]/[O-] conformer 1, 0.0 kJ/mol
C 0.0490 -0.5050 -1.4351
S -0.6519 0.8265 -0.4493
O 0.1147 2.0445 -0.7698
C 0.0249 0.2371 1.0900
O -0.8111 -0.1256 1.9768
O -0.3339 -0.5200 3.1646
H 1.1303 -0.5032 -1.3177
H -0.3886 -1.4520 -1.1241
H -0.2166 -0.2852 -2.4668
H 1.0831 0.2829 1.3313

10
C[S@](=O)/C=[O+]/[O-] conformer 2, 0.6 kJ/mol
C -1.1296 -0.1663 0.8688
S -0.4265 -1.0327 -0.5369
O 0.2346 -2.2574 -0.0526
C 0.8857 0.1335 -0.8622
O 0.7662 1.3476 -0.5113
O 1.7354 2.2107 -0.8755
H -1.5023 0.8030 0.5463
H -0.3724 -0.0665 1.6416
H -1.9486 -0.7943 1.2096
H 1.7575 -0.1776 -1.4279

### C[S@](=O)/C=[O+]\[O-]

1: C1-S2-C4-O5 -77°, 0.0
2: C1-S2-C4-O5 67°, 32.6

10
C[S@](=O)/C=[O+]\[O-] conformer 1, 0.0 kJ/mol
C 0.5937 1.0595 -0.4919
S -0.9792 0.4348 0.1389
O -1.2949 1.1749 1.3740
C -0.3420 -1.1324 0.6801
O -0.0959 -2.0498 -0.1544
O -0.1791 -1.6668 -1.4594
H 0.9723 0.3720 -1.2436
H 1.2680 1.1746 0.3523
H 0.3640 2.0286 -0.9269
H -0.3069 -1.3953 1.7308

10
C[S@](=O)/C=[O+]\[O-] conformer 2, 32.6 kJ/mol
C 0.1638 -0.2455 1.3252
S 1.1240 0.3196 -0.0878
O 1.0011 1.7817 -0.1848
C 0.0816 -0.4180 -1.3492
O -1.1249 -0.0752 -1.6143
O -1.7629 0.7594 -0.7958
H 0.6699 0.1666 2.1952
H 0.1966 -1.3336 1.3547
H -0.8491 0.1344 1.2437
H 0.4998 -1.0893 -2.0870

### Cc1nnnc(Br)c1O

1: C6-C8-O9-H13 0°, 0.0
2: C6-C8-O9-H13 -179°, 15.5

13
Cc1nnnc(Br)c1O conformer 1, 0.0 kJ/mol
C -1.2790 0.1562 1.4899
C -0.2753 -0.3811 0.5267
N 0.1153 -1.6511 0.6606
N 0.9946 -2.1918 -0.1614
N 1.5209 -1.4886 -1.1521
C 1.1607 -0.2296 -1.3131
Br 1.9355 0.7308 -2.7391
C 0.2468 0.4096 -0.4937
O -0.1453 1.6832 -0.6200
H -0.8735 1.0149 2.0235
H -2.1673 0.4961 0.9588
H -1.5483 -0.6228 2.1953
H 0.3148 2.0741 -1.3754

13
Cc1nnnc(Br)c1O conformer 2, 15.5 kJ/mol
C 1.0578 1.4945 -0.2480
C 0.5400 0.0922 -0.2283
N 1.3254 -0.8649 -0.7331
N 0.9368 -2.1219 -0.7498
N -0.2460 -2.4758 -0.2684
C -1.0539 -1.5603 0.2380
Br -2.7093 -2.1408 0.8927
C -0.7109 -0.2173 0.2915
O -1.5564 0.6845 0.8157
H 0.4098 2.1449 -0.8389
H 1.1248 1.9039 0.7617
H 2.0485 1.4994 -0.6904
H -1.1665 1.5617 0.7572

### CP(C)n1cnc(CO)c1

1: C1-P2-N4-C5 -129°; N6-C7-C8-O9 -52°; C7-C8-O9-H20 44°, 0.0
2: C1-P2-N4-C5 -50°; N6-C7-C8-O9 53°; C7-C8-O9-H20 -44°, 3.5
3: C1-P2-N4-C5 129°; N6-C7-C8-O9 178°; C7-C8-O9-H20 177°, 5.8

### NC(=O)C(=O)C(=O)C(F)F

1: H11-N1-C2-O3 -178°; N1-C2-C4-O5 -4°; C2-C4-C6-O7 125°; C4-C6-C8-F9 -30°, 0.0
2: H11-N1-C2-O3 5°; N1-C2-C4-O5 15°; C2-C4-C6-O7 57°; C4-C6-C8-F9 50°, 8.0
3: H11-N1-C2-O3 0°; N1-C2-C4-O5 1°; C2-C4-C6-O7 -107°; C4-C6-C8-F9 4°, 9.1

13
NC(=O)C(=O)C(=O)C(F)F conformer 1, 0.0 kJ/mol
N 0.5210 1.9921 -1.3534
C 0.6079 1.0156 -0.4423
O 1.6238 0.5112 0.0016
C -0.7396 0.5326 0.0818
O -1.7881 1.0350 -0.2265
C -0.6556 -0.6194 1.0971
O -1.1599 -0.5217 2.1805
C 0.0705 -1.8867 0.6380
F -0.0963 -1.9849 -0.7088
F -0.4903 -2.9604 1.2136
H -0.3843 2.3431 -1.6109
H 1.3568 2.3984 -1.7309
H 1.1341 -1.8550 0.8602

13
NC(=O)C(=O)C(=O)C(F)F conformer 2, 8.0 kJ/mol
N 0.6243 -1.8649 -1.7792
C 0.1046 -0.6796 -1.4115
O -0.2750 0.2098 -2.1415
C 0.0555 -0.4919 0.1028
O 0.6685 -1.1871 0.8772
C -0.8453 0.6176 0.6388
O -2.0158 0.6456 0.3817
C -0.1804 1.5685 1.6379
F 0.9929 1.9806 1.0945
F -0.9629 2.6342 1.8406
H 0.7881 -2.0456 -2.7523
H 1.0154 -2.4691 -1.0791
H 0.0302 1.0820 2.5901

13
NC(=O)C(=O)C(=O)C(F)F conformer 3, 9.1 kJ/mol
N 2.0690 -0.2558 1.3970
C 1.2437 -0.3243 0.3424
O 1.2540 -1.1454 -0.5533
C 0.1901 0.7728 0.3048
O 0.0925 1.6437 1.1304
C -0.7452 0.7070 -0.9117
O -0.6493 1.4967 -1.8107
C -1.8623 -0.3409 -0.8908
F -1.8474 -0.9694 0.3112
F -1.6554 -1.2509 -1.8543
H 2.7959 -0.9382 1.5056
H 1.9513 0.4819 2.0679
H -2.8368 0.1229 -1.0384

### C=C[C@H](OC/C=C/[C@H]1CO1)C1CCC1

1: C1-C2-C3-O4 -124°; C2-C3-O4-C5 71°; C3-O4-C5-C6 179°; O4-C5-C6-C7 0°; C6-C7-C8-C9 -71°, 0.0
2: C1-C2-C3-O4 -125°; C2-C3-O4-C5 71°; C3-O4-C5-C6 179°; O4-C5-C6-C7 -1°; C6-C7-C8-C9 -70°, 1.6
3: C1-C2-C3-O4 11°; C2-C3-O4-C5 80°; C3-O4-C5-C6 -167°; O4-C5-C6-C7 5°; C6-C7-C8-C9 156°, 3.4
4: C1-C2-C3-O4 -121°; C2-C3-O4-C5 72°; C3-O4-C5-C6 -176°; O4-C5-C6-C7 -121°; C6-C7-C8-C9 -69°, 6.5
5: C1-C2-C3-O4 12°; C2-C3-O4-C5 82°; C3-O4-C5-C6 -169°; O4-C5-C6-C7 -119°; C6-C7-C8-C9 -68°, 6.6